## Electron affinities of radicals (computed, gas phase, 298.15 K, from a machine-learned potential, ±2 kJ/mol)

radical: anion | electron affinity (kJ/mol)
[C]#Cc1cc(C(N)=O)[nH]n1: [C-]#Cc1cc(C(N)=O)[nH]n1 | 319
C#Cc1cc(C([NH])=O)[nH]n1: C#Cc1cc(C([NH-])=O)[nH]n1 | 345
C#CC1=N[N]C(C(N)=O)=C1: C#Cc1cc(C(N)=O)[n-]n1 | 352
[C]#Cc1cc(C(N)=O)n[nH]1: [C-]#Cc1cc(C(N)=O)n[nH]1 | 352
C#Cc1cc(C([NH])=O)n[nH]1: C#Cc1cc(C([NH-])=O)n[nH]1 | 290
C#CC1=CC(C(N)=O)=N[N]1: C#Cc1cc(C(N)=O)n[n-]1 | 352